Geometry and vibrations, calculated (isolated molecules, Å, at the energy minimum)

**C=C/C=C(\C(=O)SC)[Si](C)(C)C, C9H16OSSi**

Vibrational wavenumbers, cm⁻¹: 24, 37, 67, 78, 98, 102, 132, 154, 157, 170, 175, 177, 184, 196, 215, 244, 248, 264, 337, 370, 493, 506, 614, 638, 674, 682, 701, 707, 720, 741, 775, 777, 833, 866, 870, 895, 929, 944, 956, 980, 984, 1017, 1090, 1214, 1287, 1288, 1295, 1324, 1350, 1354, 1451, 1455, 1459, 1462, 1466, 1467, 1471, 1478, 1479, 1610, 1674, 1706, 3027, 3028, 3028, 3062, 3109, 3109, 3112, 3115, 3116, 3122, 3132, 3146, 3163, 3163, 3182, 3244
Zero-point energy: 141.5 kcal/mol
Entropy at 298.15 K (vibrations below 60 cm^-1 counted as 60): 556.6 J/(mol K)
Rotational constants (GHz): 0.763, 0.560, 0.393

28
C9H16OSSi
C 1.316 -0.416 0.305
C 0.088 1.694 -0.138
S 2.375 -0.514 -1.114
H -2.019 -0.177 2.539
H -2.177 -2.816 -0.804
H -1.082 -1.958 -1.893
C -2.909 0.398 -0.543
H -2.699 0.704 -1.568
H 0.193 4.350 -0.517
H 4.348 -1.791 -1.237
H 2.219 2.124 0.073
H 2.020 4.529 -0.297
H -2.748 -1.704 2.026
O 1.554 -1.012 1.334
H 3.187 -2.531 -0.105
C 1.152 3.887 -0.322
C -1.860 -1.075 1.939
H -3.088 1.295 0.051
Si -1.524 -0.637 0.160
H -0.448 -2.774 -0.464
H -0.860 2.199 -0.304
H -1.011 -1.613 2.361
C 0.070 0.361 0.070
H 4.137 -1.120 0.400
C 1.251 2.567 -0.119
C -1.286 -2.189 -0.847
C 3.638 -1.601 -0.436
H -3.834 -0.180 -0.549

**O=C(O)OB(O)c1ccc(S[C@@]2(Cl)CCOCC[C@H]2F)nn1, C11H13BClFN2O5S**

Vibrational wavenumbers, cm⁻¹: 15, 23, 31, 50, 61, 67, 90, 95, 126, 138, 159, 191, 233, 242, 245, 268, 278, 289, 307, 340, 374, 382, 386, 392, 404, 420, 458, 506, 529, 531, 585, 594, 629, 649, 660, 674, 740, 777, 782, 795, 807, 826, 827, 870, 873, 888, 939, 963, 980, 1002, 1012, 1038, 1060, 1071, 1088, 1088, 1108, 1124, 1127, 1168, 1171, 1178, 1182, 1239, 1251, 1280, 1315, 1320, 1326, 1334, 1368, 1373, 1389, 1400, 1406, 1416, 1430, 1444, 1472, 1481, 1486, 1503, 1513, 1571, 1610, 1799, 3031, 3032, 3052, 3063, 3097, 3105, 3109, 3115, 3119, 3201, 3218, 3696, 3806
Zero-point energy: 160.5 kcal/mol
Entropy at 298.15 K (vibrations below 60 cm^-1 counted as 60): 628.9 J/(mol K)
Rotational constants (GHz): 0.686, 0.091, 0.088

35
C11H13BClFN2O5S
Cl -1.607 0.442 -1.637
H -5.006 -3.496 -0.603
O 6.039 4.036 -1.220
H -4.766 -2.642 0.926
O 5.126 0.347 0.482
S -1.558 0.623 1.340
O -3.119 -3.509 0.043
N 2.295 0.077 0.942
H -1.425 -2.151 -1.135
H -0.382 -1.658 0.193
H -5.308 -1.198 -1.039
B 4.285 1.332 0.179
C -2.112 -2.813 0.758
H -1.383 -3.570 1.039
C -2.070 -0.388 -0.100
C -4.281 -1.501 -0.834
H 2.265 3.223 -0.261
C -4.343 -2.819 -0.067
C 5.960 2.819 -0.691
C -1.421 -1.770 -0.114
H -3.925 0.604 -0.476
C 1.877 2.302 0.151
O 4.691 2.555 -0.399
H 6.970 4.188 -1.419
H -2.516 -2.375 1.676
C -3.613 -0.362 -0.082
H -0.204 2.889 0.193
N 1.003 -0.087 1.201
O 6.905 2.090 -0.514
C 0.534 2.129 0.399
F -4.047 -0.399 1.243
C 2.740 1.239 0.435
H 6.037 0.583 0.252
H -3.785 -1.641 -1.795
C 0.144 0.901 0.932